**Electron affinities of radicals (calculated, isolated molecules, 298.15 K, ±0.5 kcal/mol)**

radical                       anion                          electron affinity (kcal/mol)
[CH2]C(=O)NCC(O)CCN           [CH2-]C(=O)NCC(O)CCN           46.2
CC(C)CC=CC(=O)[CH]C(C)(C)C    CC(C)CC=CC(=O)[CH-]C(C)(C)C    46.6
CC(=O)CC(=O)Nc1cccc([O])c1    CC(=O)CC(=O)Nc1cccc([O-])c1    61.3
CC(=O)NCC([O])CCN             CC(=O)NCC([O-])CCN             63.9
[CH2]C(=O)CC(=O)Nc1cccc(O)c1  [CH2-]C(=O)CC(=O)Nc1cccc(O)c1  65.2
CC(=O)CC(=O)[N]c1cccc(O)c1    CC(=O)CC(=O)[N-]c1cccc(O)c1    72.1
CC(=O)[N]CC(O)CCN             CC(=O)[N-]CC(O)CCN             72.7
CC(=O)[CH]C(=O)Nc1cccc(O)c1   CC(=O)[CH-]C(=O)Nc1cccc(O)c1   73.0
CCc1nccc(C([O])=O)n1          CCc1nccc(C(=O)[O-])n1          88.5
COc1coc(C([O])=O)n1           COc1coc(C(=O)[O-])n1           90.6